Conformers (computed, isolated molecules, atoms numbered as in the SMILES, hydrogens last, ±0.004 eV)

N#C[C@@H]1C[C@@H]2CCCC[C@@]2(OCc2[nH]nnc2S(N)(=O)=O)S1:

| conformer | shape | ΔE (eV) |
| --- | --- | --- |
| 1 | C9-C10-O11-C12 63°; C10-O11-C12-C13 -177°; O11-C12-C13-N14 -79°; N16-C17-S18-N19 -34°; C17-S18-N19-H38 62°; C4 on C5 equatorial; O11 on C10 axial; S22 on C10 equatorial; hydrogen bond N14-H···N1 2.05 Å | 0.000 |
| 2 | C9-C10-O11-C12 63°; C10-O11-C12-C13 -178°; O11-C12-C13-N14 -78°; N16-C17-S18-N19 -42°; C17-S18-N19-H38 64°; C4 on C5 equatorial; O11 on C10 axial; S22 on C10 equatorial; hydrogen bond N14-H···N1 2.04 Å | 0.002 |
| 3 | C9-C10-O11-C12 63°; C10-O11-C12-C13 -178°; O11-C12-C13-N14 -77°; N16-C17-S18-N19 -56°; C17-S18-N19-H38 108°; C4 on C5 equatorial; O11 on C10 axial; S22 on C10 equatorial; hydrogen bond N14-H···N1 2.04 Å | 0.085 |
| 4 | C9-C10-O11-C12 67°; C10-O11-C12-C13 -177°; O11-C12-C13-N14 -80°; N16-C17-S18-N19 37°; C17-S18-N19-H38 64°; hydrogen bond N14-H···N1 2.05 Å | 0.266 |

N#C[C@@H]1C[C@@H]2CCCC[C@]2(OCc2[nH]nnc2S(N)(=O)=O)S1:

| conformer | shape | ΔE (eV) |
| --- | --- | --- |
| 1 | C9-C10-O11-C12 -65°; C10-O11-C12-C13 -169°; O11-C12-C13-N14 -115°; N16-C17-S18-N19 -32°; C17-S18-N19-H38 64°; C4 on C5 equatorial; O11 on C10 equatorial; S22 on C10 axial | 0.000 |
| 2 | C9-C10-O11-C12 -58°; C10-O11-C12-C13 -91°; O11-C12-C13-N14 -56°; N16-C17-S18-N19 53°; C17-S18-N19-H38 -68°; C4 on C5 equatorial; O11 on C10 equatorial; S22 on C10 axial | 0.036 |
| 3 | C9-C10-O11-C12 161°; C10-O11-C12-C13 71°; O11-C12-C13-N14 59°; N16-C17-S18-N19 39°; C17-S18-N19-H38 -64°; C4 on C5 axial; O11 on C10 axial; S22 on C10 equatorial | 0.070 |
| 4 | C9-C10-O11-C12 -56°; C10-O11-C12-C13 -162°; O11-C12-C13-N14 11°; N16-C17-S18-N19 48°; C17-S18-N19-H38 63°; C4 on C5 axial; O11 on C10 axial; S22 on C10 equatorial | 0.151 |
| 5 | C9-C10-O11-C12 -56°; C10-O11-C12-C13 -162°; O11-C12-C13-N14 15°; N16-C17-S18-N19 -44°; C17-S18-N19-H38 -63°; C4 on C5 axial; O11 on C10 axial; S22 on C10 equatorial | 0.161 |